## Reaction energies, calculated (isolated molecules, 298.15 K, ±0.03 eV)

| reaction | type | ΔH (eV) | ΔG (eV) |
| --- | --- | --- | --- |
| CP(C)C(=O)C=CCO + ClCl = CP(CCl)C(=O)C=CCO + Cl | chlorination of a saturated carbon | -1.093 | -1.073 |
| CP(C)C(=O)C=CCO + O = CP(C)C(=O)C(O)CCO | addition of water to the C=C bond | -0.521 | -0.012 |
| CP(C)C(=O)C=CCO + CN = CN=C(C=CCO)P(C)C + O | imine formation with methylamine | -0.006 | 0.073 |
| CP(C)C(=O)C=CCO + [H][H] = CP(C)C(=O)CCCO | hydrogenation of the C=C bond | -1.240 | -0.862 |
| CP(C)C(O)C=CC=O + BrBr = CP(C)C(O)C(Br)C(Br)C=O | addition of bromine to the C=C bond | -1.004 | -0.485 |
| CP(C)C(O)C=CC=O + C#N = CP(C)C(O)C=CC(O)C#N | addition of hydrogen cyanide to the carbonyl group | -0.383 | 0.097 |
| CP(C)C(O)C=CC=O + [H][H] = CP(C)C(O)CCC=O | hydrogenation of the C=C bond | -1.158 | -0.764 |
| CP(C)C(O)C=CC=O + NO = CP(C)C(O)C=CC=NO + O | oxime formation | -0.585 | -0.512 |
| CS(=O)(=O)C(=O)C=CC(O)[SiH3] + Br = CS(=O)(=O)C(=O)C(Br)CC(O)[SiH3] | addition of hydrogen bromide to the C=C bond | -0.516 | -0.028 |
| CS(=O)(=O)C(=O)C=CC(O)[SiH3] + O = CS(=O)(=O)C(=O)C(O)CC(O)[SiH3] | addition of water to the C=C bond | -0.300 | 0.213 |
| CS(=O)(=O)C(=O)C=CC(O)[SiH3] + ClCl = CS(=O)(=O)C(=O)C=CC(O)([SiH3])Cl + Cl | chlorination of a saturated carbon | -1.318 | -1.284 |
| CS(=O)(=O)C(=O)C=CC(O)[SiH3] + O = CS(=O)(=O)C(=O)CC(O)C(O)[SiH3] | addition of water to the C=C bond | -0.461 | 0.057 |
| CS(=O)(=O)C(=O)C=CCO + Br = CS(=O)(=O)C(=O)CC(Br)CO | addition of hydrogen bromide to the C=C bond | -0.766 | -0.240 |
| CS(=O)(=O)C(=O)C=CCO + Br = CS(=O)(=O)C(=O)C(Br)CCO | addition of hydrogen bromide to the C=C bond | -0.562 | -0.035 |
| CS(=O)(=O)C(=O)C=CCO = CS(=O)(=O)C(=O)C=CC=O + [H][H] | loss of hydrogen from the alcohol | 0.833 | 0.456 |
| CS(=O)(=O)C(=O)C=CCO + C=CC=C = CS(=O)(=O)C(=O)C1CC=CCC1CO | Diels-Alder reaction with 1,3-butadiene | -1.814 | -1.129 |